## Computed reaction energies (isolated molecules, 298.15 K, ±0.6 kcal/mol)

reaction                               type                                                          ΔH (kcal/mol)  Gibbs energy of reaction (kcal/mol)  log10 K
CC(Cl)COC(=O)NCN ⇌ C=CCOC(=O)NCN + Cl  reverse of the addition of hydrogen chloride to the C=C bond  17.7           7.0                                  -5.1
CCCOC(=O)NCN ⇌ C=CCOC(=O)NCN + [H][H]  reverse of the hydrogenation of the C=C bond                  31.8           23.3                                 -17.0